Computed geometry and vibrations (isolated molecules, Å, at the energy minimum):

C[C@H]1OCC[C@H](Cl)[C@@H]1S(=O)(=O)c1cccnc1, C11H14ClNO3S:

Frequencies (harmonic, cm-1): 37, 52, 66, 88, 142, 147, 175, 191, 219, 238, 253, 263, 293, 319, 360, 376, 398, 404, 452, 463, 486, 529, 569, 617, 619, 631, 718, 726, 751, 810, 825, 865, 888, 918, 957, 958, 991, 1015, 1018, 1037, 1040, 1052, 1087, 1118, 1120, 1136, 1141, 1147, 1170, 1190, 1219, 1228, 1249, 1258, 1268, 1290, 1317, 1341, 1356, 1372, 1381, 1387, 1392, 1418, 1430, 1447, 1474, 1492, 1501, 1505, 1511, 1617, 1621, 3023, 3029, 3046, 3054, 3058, 3106, 3109, 3120, 3140, 3154, 3181, 3185, 3209, 3222
Zero-point energy: 154.1 kcal/mol
Entropy at 298.15 K (vibrations below 60 cm^-1 counted as 60): 521.3 J/(mol K)
Rotational constants (GHz): 0.660, 0.315, 0.268

31
C[C@H]1OCC[C@H](Cl)[C@@H]1S(=O)(=O)c1cccnc1 C11H14ClNO3S
H -2.5576 3.3544 -0.6994
O 0.2526 0.8688 -2.5393
H 4.4393 -1.8876 0.4919
H -1.0182 2.9930 -1.4965
H 0.0131 -1.3359 0.8227
S 0.7089 0.8003 -1.1821
N 2.1184 -2.8944 -1.7367
H -3.5520 0.4421 2.3967
H -2.0218 1.2831 2.7003
C -0.4781 -0.4002 1.0775
C 1.7144 -0.6408 -1.0412
C -1.5315 1.7102 0.1601
C -2.5594 0.6378 1.9985
C 3.1731 -2.9025 -0.9152
C -0.7429 0.4310 -0.1786
C -1.8002 -0.6584 1.7859
H -1.3634 -0.1790 -0.8415
C 1.4084 -1.7681 -1.8002
H 3.0633 0.2276 0.3804
H 0.5723 -1.7510 -2.4876
Cl 0.6514 0.4241 2.2067
H -1.6152 -1.1597 2.7350
H -2.4241 1.9598 -1.7817
C 3.5668 -1.8165 -0.1401
C 2.8161 -0.6515 -0.1961
H -0.9402 2.2973 0.8701
C -1.9005 2.5558 -1.0364
O -2.7525 1.3134 0.7690
O 1.4197 1.8967 -0.5956
H -2.3950 -1.3229 1.1553
H 3.7347 -3.8268 -0.8818

C[C@H]1OCC[C@@H](Cl)[C@H]1S(=O)(=O)c1cccnc1, C11H14ClNO3S:

Frequencies (harmonic, cm-1): 31, 48, 59, 92, 138, 145, 176, 199, 214, 225, 246, 258, 295, 317, 344, 376, 399, 416, 452, 465, 514, 547, 567, 617, 630, 657, 718, 746, 754, 781, 822, 843, 868, 920, 956, 960, 992, 1014, 1016, 1034, 1039, 1051, 1062, 1096, 1123, 1130, 1139, 1164, 1179, 1195, 1219, 1238, 1257, 1266, 1274, 1284, 1331, 1353, 1356, 1374, 1383, 1395, 1400, 1416, 1427, 1448, 1474, 1495, 1500, 1506, 1522, 1617, 1621, 3031, 3040, 3046, 3064, 3092, 3100, 3110, 3121, 3144, 3164, 3182, 3186, 3205, 3217
Zero-point energy: 154.2 kcal/mol
Entropy at 298.15 K (vibrations below 60 cm^-1 counted as 60): 522.3 J/(mol K)
Rotational constants (GHz): 0.677, 0.298, 0.272

31
C[C@H]1OCC[C@@H](Cl)[C@H]1S(=O)(=O)c1cccnc1 C11H14ClNO3S
N 1.7953 -3.2193 1.8240
O 0.5584 2.0192 -2.3364
C 1.1729 -2.7119 0.7594
C -1.7785 1.3046 -2.2691
S -0.7728 -1.3394 -0.5955
H 2.0916 2.0072 -0.1679
C 1.0631 2.3347 0.0009
H 1.0608 3.0524 0.8201
H -1.5476 -1.2627 2.1677
H 1.1777 3.7792 -1.5940
O -2.1509 -1.1033 -0.2918
C 0.0275 -2.3350 3.2031
H -0.4712 3.3557 -1.1229
H 1.1332 -0.1512 -1.0204
H 0.7270 0.5695 1.1945
H 1.7457 -3.4447 3.8632
C 0.2395 1.1131 0.3886
H -1.9015 1.8193 -3.2203
C -0.6147 -1.8037 2.0948
C -0.3158 0.9126 -2.1396
C 0.1142 0.2052 -0.8338
Cl -1.3302 1.6352 1.0864
H -2.1166 1.9520 -1.4665
C 0.5366 2.9611 -1.2756
H -0.0721 0.2305 -2.9525
C -0.0179 -1.9970 0.8549
O -0.4039 -2.1630 -1.7096
H 1.6236 -2.8910 -0.2085
H -2.4088 0.4185 -2.2626
H -0.3869 -2.2247 4.1941
C 1.2223 -3.0230 3.0153